Dissociation curves of formaldehyde (C=O) and phenol (Oc1ccccc1), O···H (computed, isolated molecules, molecules kept rigid in the shapes that they have in contact, zero with the same shapes far apart, ±0.1 kcal/mol):

distance (Å): interaction energy (kcal/mol)
1.52: -1.9
1.72: -6.1
1.92: -6.9
2.12: -6.5
2.32: -5.6
2.62: -4.2
2.92: -3.1
3.42: -1.9
3.92: -1.2
4.92: -0.6
5.92: -0.3
7.92: -0.1